Conformers (calculated, isolated molecules, atoms numbered as in the SMILES, hydrogens last, machine-learned potential, ±0.1 kcal/mol):

CS(=O)(=O)[C@@H](c1cnoc1)[C@@]12C[C@@H]3OCC[C@@H]3C[C@@H]1CCN2:

| conformer | shape | energy above the lowest (kcal/mol) |
| --- | --- | --- |
| 1 | C1-S2-C5-C6 40°; S2-C5-C6-C7 60°; S2-C5-C11-C12 52° | 0.00 |
| 2 | C1-S2-C5-C6 -41°; S2-C5-C6-C7 87°; S2-C5-C11-C12 72° | 0.18 |
| 3 | C1-S2-C5-C6 59°; S2-C5-C6-C7 -127°; S2-C5-C11-C12 -179°; hydrogen bond N22-H···O3 2.05 Å | 1.49 |
| 4 | C1-S2-C5-C6 63°; S2-C5-C6-C7 58°; S2-C5-C11-C12 -52° | 2.37 |

CS(=O)(=O)[C@@H](c1cnoc1)[C@@]12C[C@H]3OCC[C@@H]3C[C@@H]1CCN2:

| conformer | shape | energy above the lowest (kcal/mol) |
| --- | --- | --- |
| 1 | C1-S2-C5-C6 63°; S2-C5-C6-C7 56°; S2-C5-C11-C12 -58°; C5 on C11 equatorial; N22 on C11 axial; O14 on C13 equatorial; C16 on C17 equatorial; C20 on C19 equatorial | 0.00 |
| 2 | C1-S2-C5-C6 -45°; S2-C5-C6-C7 92°; S2-C5-C11-C12 -52°; C5 on C11 equatorial; N22 on C11 axial; O14 on C13 equatorial; C16 on C17 equatorial; C20 on C19 equatorial | 1.77 |
| 3 | C1-S2-C5-C6 56°; S2-C5-C6-C7 53°; S2-C5-C11-C12 141°; C5 on C11 equatorial; N22 on C11 axial; O14 on C13 equatorial; C16 on C17 equatorial; C20 on C19 equatorial; hydrogen bond N22-H···O3 2.20 Å | 1.92 |
| 4 | C1-S2-C5-C6 61°; S2-C5-C6-C7 -125°; S2-C5-C11-C12 164°; C5 on C11 equatorial; N22 on C11 axial; O14 on C13 equatorial; C16 on C17 equatorial; C20 on C19 equatorial | 2.54 |
| 5 | C1-S2-C5-C6 43°; S2-C5-C6-C7 57°; S2-C5-C11-C12 55°; C5 on C11 equatorial; N22 on C11 axial; O14 on C13 equatorial; C16 on C17 equatorial; C20 on C19 equatorial; hydrogen bond N22-H···O4 2.21 Å | 2.73 |

CS(=O)(=O)[C@@H](c1cnoc1)[C@@]12C[C@H]3OCC[C@@H]3C[C@H]1CCN2:

| conformer | shape | energy above the lowest (kcal/mol) |
| --- | --- | --- |
| 1 | C1-S2-C5-C6 64°; S2-C5-C6-C7 52°; S2-C5-C11-C12 88° | 0.00 |
| 2 | C1-S2-C5-C6 56°; S2-C5-C6-C7 -138°; S2-C5-C11-C12 -72° | 0.54 |
| 3 | C1-S2-C5-C6 54°; S2-C5-C6-C7 41°; S2-C5-C11-C12 -77° | 1.09 |
| 4 | C1-S2-C5-C6 44°; S2-C5-C6-C7 61°; S2-C5-C11-C12 27° | 1.61 |
| 5 | C1-S2-C5-C6 67°; S2-C5-C6-C7 -133°; S2-C5-C11-C12 83° | 2.02 |

CS(=O)(=O)[C@@H](c1nn[nH]n1)[C@@H](O)C(F)(F)F:

| conformer | shape | energy above the lowest (kcal/mol) |
| --- | --- | --- |
| 1 | C1-S2-C5-C6 -75°; S2-C5-C6-N7 75°; S2-C5-C11-O12 33°; C5-C11-O12-H23 22°; C5-C11-C13-F14 -62°; hydrogen bond O12-H···O3 1.98 Å | 0.00 |
| 2 | C1-S2-C5-C6 -77°; S2-C5-C6-N7 -105°; S2-C5-C11-O12 34°; C5-C11-O12-H23 20°; C5-C11-C13-F14 58°; hydrogen bond O12-H···O4 1.98 Å | 1.43 |
| 3 | C1-S2-C5-C6 66°; S2-C5-C6-N7 -98°; S2-C5-C11-O12 62°; C5-C11-O12-H23 -46°; C5-C11-C13-F14 65°; hydrogen bond O12-H···O3 1.86 Å | 1.90 |
| 4 | C1-S2-C5-C6 57°; S2-C5-C6-N7 71°; S2-C5-C11-O12 62°; C5-C11-O12-H23 -42°; C5-C11-C13-F14 67°; hydrogen bond O12-H···O3 1.91 Å | 3.03 |

CS(=O)(=O)[C@@H](c1nn[nH]n1)[C@H](O)C(F)(F)F:

| conformer | shape | energy above the lowest (kcal/mol) |
| --- | --- | --- |
| 1 | C1-S2-C5-C6 -65°; S2-C5-C6-N7 82°; S2-C5-C11-O12 -73°; C5-C11-O12-H23 -47°; C5-C11-C13-F14 -173°; hydrogen bond O12-H···N7 2.04 Å | 0.00 |
| 2 | C1-S2-C5-C6 44°; S2-C5-C6-N7 -112°; S2-C5-C11-O12 -77°; C5-C11-O12-H23 53°; C5-C11-C13-F14 -57°; hydrogen bond O12-H···O3 2.06 Å | 3.30 |
| 3 | C1-S2-C5-C6 -61°; S2-C5-C6-N7 61°; S2-C5-C11-O12 -73°; C5-C11-O12-H23 174°; C5-C11-C13-F14 -60° | 3.48 |
| 4 | C1-S2-C5-C6 -61°; S2-C5-C6-N7 -118°; S2-C5-C11-O12 -73°; C5-C11-O12-H23 175°; C5-C11-C13-F14 -59° | 4.11 |
| 5 | C1-S2-C5-C6 155°; S2-C5-C6-N7 -119°; S2-C5-C11-O12 -74°; C5-C11-O12-H23 56°; C5-C11-C13-F14 -56°; hydrogen bond O12-H···O3 2.02 Å | 4.76 |

CS(=O)(=O)[C@@H](c1nnns1)[C@@H](c1cc2c(cc1Br)CCS2)C(F)F:

| conformer | shape | energy above the lowest (kcal/mol) |
| --- | --- | --- |
| 1 | C1-S2-C5-C6 72°; S2-C5-C6-N7 -133°; S2-C5-C11-C12 -63°; C5-C11-C12-C13 79°; C5-C11-C22-F23 47° | 0.00 |
| 2 | C1-S2-C5-C6 -72°; S2-C5-C6-N7 87°; S2-C5-C11-C12 61°; C5-C11-C12-C13 52°; C5-C11-C22-F23 -54° | 1.46 |
| 3 | C1-S2-C5-C6 -49°; S2-C5-C6-N7 61°; S2-C5-C11-C12 -65°; C5-C11-C12-C13 82°; C5-C11-C22-F23 166° | 1.84 |
| 4 | C1-S2-C5-C6 -75°; S2-C5-C6-N7 74°; S2-C5-C11-C12 51°; C5-C11-C12-C13 51°; C5-C11-C22-F23 68° | 1.93 |
| 5 | C1-S2-C5-C6 -49°; S2-C5-C6-N7 94°; S2-C5-C11-C12 158°; C5-C11-C12-C13 92°; C5-C11-C22-F23 62° | 2.37 |